**Conformers (computed, gas phase, atoms numbered as in the SMILES, hydrogens last, ±0.004 eV)**

**CS(=O)(=O)c1cccc(CN)n1**

{"conformer": "1", "shape": "C1-S2-C5-C6 -135°; C8-C9-C10-N11 -26°; C9-C10-N11-H21 166°", "relative_energy_ev": 0.000}
{"conformer": "2", "shape": "C1-S2-C5-C6 129°; C8-C9-C10-N11 128°; C9-C10-N11-H21 53°", "relative_energy_ev": 0.002}
{"conformer": "3", "shape": "C1-S2-C5-C6 -130°; C8-C9-C10-N11 -172°; C9-C10-N11-H21 -57°", "relative_energy_ev": 0.023}
{"conformer": "4", "shape": "C1-S2-C5-C6 124°; C8-C9-C10-N11 -145°; C9-C10-N11-H21 -53°", "relative_energy_ev": 0.026}
{"conformer": "5", "shape": "C1-S2-C5-C6 -132°; C8-C9-C10-N11 85°; C9-C10-N11-H21 64°", "relative_energy_ev": 0.046}

**Cc1cnnnc1O**

{"conformer": "1", "shape": "N6-C7-O8-H13 0°", "relative_energy_ev": 0.000}
{"conformer": "2", "shape": "N6-C7-O8-H13 179°", "relative_energy_ev": 0.262}

**C[C@H]1CCCN(P(C)C)C1**

{"conformer": "1", "shape": "C5-N6-P7-C8 -158°; C1 on C2 equatorial; P7 on N6 equatorial", "relative_energy_ev": 0.000}
{"conformer": "2", "shape": "C5-N6-P7-C8 40°; C1 on C2 equatorial; P7 on N6 equatorial", "relative_energy_ev": 0.001}
{"conformer": "3", "shape": "C5-N6-P7-C8 -113°; C1 on C2 equatorial; P7 on N6 axial", "relative_energy_ev": 0.024}
{"conformer": "4", "shape": "C5-N6-P7-C8 59°; C1 on C2 equatorial; P7 on N6 axial", "relative_energy_ev": 0.025}
{"conformer": "5", "shape": "C5-N6-P7-C8 -69°; C1 on C2 equatorial; P7 on N6 equatorial", "relative_energy_ev": 0.135}